Computed tautomers (gas phase, 298.15 K, machine-learned potential, ±0.016 eV)

tautomer A,tautomer B,ΔH (A to B) (eV),ΔG (A to B) (eV)
CN(CC(=O)O)N=O,CN(C=C(O)O)N=O,0.776,0.820